Electron affinities of radicals (computed, gas phase, 298.15 K, ±2 kJ/mol):

radical	anion	electron affinity (kJ/mol)
[O]CC1=CC(=O)OC1=O	O=C1C=C(C[O-])C(=O)O1	286